Reaction enthalpies from bond strengths (computed, gas phase, 298.15 K, bond dissociation enthalpies in kJ/mol, from a machine-learned potential, ±2 kJ/mol):

CC(=O)c1cc(C)on1 + chloromethane, CCl -> CCc1cc(C(C)=O)no1 + hydrogen chloride, Cl; broken C-H in CC(=O)c1cc(C)on1 379, C-Cl in chloromethane, CCl 350; formed C-C in CCc1cc(C(C)=O)no1 327, H-Cl in hydrogen chloride, Cl 431; ΔH 729 - 758 = -29 kJ/mol

O=C(COO)NCCO + methane, C -> 1-propanol, CCCO + NC(=O)COO; broken C-N in O=C(COO)NCCO 417, C-H in methane, C 438; formed C-C in 1-propanol, CCCO 375, N-H in NC(=O)COO 474; ΔH 855 - 849 = 6 kJ/mol

C=CCC(=O)CSC + chlorine, ClCl -> CSCCl + C=CCC(=O)Cl; broken C-C in C=CCC(=O)CSC 320, Cl-Cl in chlorine, ClCl 242; formed C-Cl in CSCCl 318, C-Cl in C=CCC(=O)Cl 352; ΔH 562 - 670 = -108 kJ/mol